## Isomers, computed (gas phase, 298.15 K, ±0.3 kcal/mol)

### C5H9BO

| isomer | enthalpy above the lowest of these (kcal/mol) |
| --- | --- |
| O=CCBC1CC1 | 11.1 |
| C=CBCC(C)=O | 0.0 |
| C=CCBCC=O | 9.3 |

### C9H11N3O3

| isomer | enthalpy above the lowest of these (kcal/mol) |
| --- | --- |
| CCOc1ccc(/C=N\O/C=N/O)nc1 | 3.2 |
| CCOc1ccc(/C=N/O/C=N/O)nc1 | 2.0 |
| CCOc1ccc(/C=N\O/C=N\O)nc1 | 0.3 |
| CCOc1ccc(/C=N/O/C=N\O)nc1 | 0.0 |